## Acidities (computed, isolated molecules, 298.15 K, ±0.5 kcal/mol)

### CC(=O)c1ncccc1C

ion formed	atom	deprotonation enthalpy (kcal/mol)
[CH2-]C(=O)c1ncccc1C	C	363.9

### CC(=O)c1ncccc1C1CC1

ion formed	atom	deprotonation enthalpy (kcal/mol)
[CH2-]C(=O)c1ncccc1C1CC1	C	363.0

### CC(=O)c1ncccc1CN

ion formed	atom	deprotonation enthalpy (kcal/mol)
[CH2-]C(=O)c1ncccc1CN	C	358.1
CC(=O)c1ncccc1C[NH-]	N	385.1

### CC(=O)c1ncccc1Cc1ccccc1

ion formed	atom	deprotonation enthalpy (kcal/mol)
[CH2-]C(=O)c1ncccc1Cc1ccccc1	C	358.5

### CC(=O)c1ncccc1Cl

ion formed	atom	deprotonation enthalpy (kcal/mol)
[CH2-]C(=O)c1ncccc1Cl	C	360.7

### CC(=O)c1ncccc1O

ion formed	atom	deprotonation enthalpy (kcal/mol)
CC(=O)c1ncccc1[O-]	O	348.0